# Electron affinities of radicals, computed (gas phase, 298.15 K, from a machine-learned potential, ±2 kJ/mol)

| radical | anion | electron affinity (kJ/mol) |
| --- | --- | --- |
| CCC([NH])CN(C)C | CCC([NH-])CN(C)C | 84 |
| N#C[C]1CCCC1OO | N#C[C-]1CCCC1OO | 192 |
| N#CC1CCCC1O[O] | N#CC1CCCC1O[O-] | 188 |